Calculated isomers (isolated molecules, 298.15 K, machine-learned potential, ±0.9 kJ/mol)

**C7H11NO3**

| isomer | ΔH relative to the lowest isomer listed (kJ/mol) |
| --- | --- |
| N[C@@H]1CCC(=O)[C@@H](C(=O)O)C1 | 0 |
| N[C@@H]1CCC(=O)[C@H](C(=O)O)C1 | 5 |

**C8H13N**

| isomer | ΔH relative to the lowest isomer listed (kJ/mol) |
| --- | --- |
| C=CC/N=C\C1CCC1 | 14 |
| C=CC/N=C/C1CCC1 | 0 |

**C7H12O2S**

| isomer | ΔH relative to the lowest isomer listed (kJ/mol) |
| --- | --- |
| C[S@@](=O)[C@H]1CC[C@@H](C=O)C1 | 4 |
| C[S@@](=O)[C@H]1CC[C@H](C=O)C1 | 0 |
| C[S@@](=O)[C@@H]1CC[C@@H](C=O)C1 | 2 |
| C[S@@](=O)[C@@H]1CC[C@H](C=O)C1 | 5 |

**C13H14**

| isomer | ΔH relative to the lowest isomer listed (kJ/mol) |
| --- | --- |
| C=C(C)/C=C\C=C\c1ccccc1 | 17 |
| C=C(C)/C=C/C=C\c1ccccc1 | 9 |
| C=C(C)/C=C/C=C/c1ccccc1 | 0 |
| C=C(C)/C=C\C=C/c1ccccc1 | 29 |